## Vibrations of CC(C)[C@]1(Br)C[C@H](CO[C@@H]2CCC[C@H]2O)CO[C@@H]1C=O, C15H25BrO4 (computed, isolated molecules, harmonic)

Vibrational wavenumbers, cm⁻¹: 21, 27, 33, 55, 58, 68, 83, 98, 126, 148, 164, 177, 202, 215, 219, 225, 227, 246, 251, 265, 311, 332, 358, 372, 402, 425, 438, 447, 472, 478, 492, 515, 586, 616, 720, 734, 761, 798, 822, 828, 857, 884, 894, 908, 920, 933, 940, 951, 958, 976, 983, 995, 1029, 1035, 1060, 1063, 1070, 1102, 1105, 1121, 1131, 1143, 1154, 1158, 1171, 1179, 1209, 1215, 1228, 1232, 1258, 1262, 1288, 1293, 1308, 1314, 1324, 1329, 1333, 1354, 1356, 1361, 1366, 1372, 1378, 1381, 1390, 1408, 1418, 1419, 1424, 1427, 1437, 1480, 1480, 1483, 1496, 1502, 1505, 1512, 1515, 1516, 1520, 1778, 2940, 2979, 3005, 3017, 3039, 3047, 3048, 3052, 3058, 3060, 3062, 3068, 3074, 3077, 3080, 3100, 3101, 3113, 3113, 3118, 3123, 3129, 3132, 3137, 3848
Zero-point energy: 1022 kJ/mol
Entropy at 298.15 K (vibrations below 60 cm^-1 counted as 60): 645.0 J/(mol K)
Rotational constants (GHz): 0.514, 0.134, 0.124